Isomers, computed (isolated molecules, 298.15 K, machine-learned potential, ±0.9 kJ/mol):

**C6H7FO2**

isomer	relative enthalpy (kJ/mol)
O=CCC(=O)/C=C/CF	0
O=CCC(=O)/C=C\CF	5

**C10H10O2**

isomer	relative enthalpy (kJ/mol)
O=CC/C=C\Oc1ccccc1	0
O=CC/C=C/Oc1ccccc1	5